## Conformers (computed, isolated molecules, atoms numbered as in the SMILES, hydrogens last, ±0.1 kcal/mol)

### C#CC[C@H](N=O)[Si](C)(C)C

{"conformer": "1", "shape": "C2-C3-C4-N5 -161°; C3-C4-N5-O6 -18°; C3-C4-Si7-C8 179°", "energy_above_the_lowest_kcal_per_mol": 0.00}
{"conformer": "2", "shape": "C2-C3-C4-N5 -67°; C3-C4-N5-O6 -19°; C3-C4-Si7-C8 60°", "energy_above_the_lowest_kcal_per_mol": 0.73}
{"conformer": "3", "shape": "C2-C3-C4-N5 179°; C3-C4-N5-O6 143°; C3-C4-Si7-C8 152°", "energy_above_the_lowest_kcal_per_mol": 0.99}
{"conformer": "4", "shape": "C2-C3-C4-N5 -71°; C3-C4-N5-O6 144°; C3-C4-Si7-C8 -66°", "energy_above_the_lowest_kcal_per_mol": 1.14}
{"conformer": "5", "shape": "C2-C3-C4-N5 68°; C3-C4-N5-O6 149°; C3-C4-Si7-C8 85°", "energy_above_the_lowest_kcal_per_mol": 1.70}

### C#CC[C@H](N=O)c1ccc(F)cc1

{"conformer": "1", "shape": "C2-C3-C4-N5 -174°; C3-C4-N5-O6 -11°; C3-C4-C7-C8 -112°", "energy_above_the_lowest_kcal_per_mol": 0.00}
{"conformer": "2", "shape": "C2-C3-C4-N5 -65°; C3-C4-N5-O6 124°; C3-C4-C7-C8 -123°", "energy_above_the_lowest_kcal_per_mol": 0.12}
{"conformer": "3", "shape": "C2-C3-C4-N5 63°; C3-C4-N5-O6 100°; C3-C4-C7-C8 -102°", "energy_above_the_lowest_kcal_per_mol": 1.41}
{"conformer": "4", "shape": "C2-C3-C4-N5 56°; C3-C4-N5-O6 126°; C3-C4-C7-C8 2°", "energy_above_the_lowest_kcal_per_mol": 2.42}

### C#CC[C@H](N=O)c1ccc(N)cc1

{"conformer": "1", "shape": "C2-C3-C4-N5 -173°; C3-C4-N5-O6 -13°; C3-C4-C7-C8 63°; C9-C10-N11-H20 -157°", "energy_above_the_lowest_kcal_per_mol": 0.00}
{"conformer": "2", "shape": "C2-C3-C4-N5 -65°; C3-C4-N5-O6 126°; C3-C4-C7-C8 -126°; C9-C10-N11-H20 158°", "energy_above_the_lowest_kcal_per_mol": 0.11}
{"conformer": "3", "shape": "C2-C3-C4-N5 -178°; C3-C4-N5-O6 122°; C3-C4-C7-C8 -122°; C9-C10-N11-H20 157°", "energy_above_the_lowest_kcal_per_mol": 0.25}
{"conformer": "4", "shape": "C2-C3-C4-N5 -66°; C3-C4-N5-O6 -18°; C3-C4-C7-C8 62°; C9-C10-N11-H20 157°", "energy_above_the_lowest_kcal_per_mol": 0.30}
{"conformer": "5", "shape": "C2-C3-C4-N5 69°; C3-C4-N5-O6 4°; C3-C4-C7-C8 80°; C9-C10-N11-H20 -157°", "energy_above_the_lowest_kcal_per_mol": 1.51}

### C#CC[C@H](N=O)c1ccc(OC)cc1

{"conformer": "1", "shape": "C2-C3-C4-N5 -172°; C3-C4-N5-O6 -13°; C3-C4-C7-C8 -116°; C9-C10-O11-C12 0°", "energy_above_the_lowest_kcal_per_mol": 0.00}
{"conformer": "2", "shape": "C2-C3-C4-N5 -66°; C3-C4-N5-O6 126°; C3-C4-C7-C8 56°; C9-C10-O11-C12 -180°", "energy_above_the_lowest_kcal_per_mol": 0.08}
{"conformer": "3", "shape": "C2-C3-C4-N5 -65°; C3-C4-N5-O6 124°; C3-C4-C7-C8 -123°; C9-C10-O11-C12 179°", "energy_above_the_lowest_kcal_per_mol": 0.12}
{"conformer": "4", "shape": "C2-C3-C4-N5 63°; C3-C4-N5-O6 104°; C3-C4-C7-C8 -102°; C9-C10-O11-C12 -179°", "energy_above_the_lowest_kcal_per_mol": 1.61}
{"conformer": "5", "shape": "C2-C3-C4-N5 63°; C3-C4-N5-O6 105°; C3-C4-C7-C8 -104°; C9-C10-O11-C12 1°", "energy_above_the_lowest_kcal_per_mol": 1.69}

### C#CCC[C@H](CC=C)N=O

{"conformer": "1", "shape": "C2-C3-C4-C5 64°; C3-C4-C5-C6 -176°; C4-C5-C6-C7 68°; C5-C6-C7-C8 -119°; C4-C5-N9-O10 -140°", "energy_above_the_lowest_kcal_per_mol": 0.00}
{"conformer": "2", "shape": "C2-C3-C4-C5 -56°; C3-C4-C5-C6 -59°; C4-C5-C6-C7 -54°; C5-C6-C7-C8 123°; C4-C5-N9-O10 1°", "energy_above_the_lowest_kcal_per_mol": 0.02}
{"conformer": "3", "shape": "C2-C3-C4-C5 176°; C3-C4-C5-C6 -179°; C4-C5-C6-C7 176°; C5-C6-C7-C8 -117°; C4-C5-N9-O10 -119°", "energy_above_the_lowest_kcal_per_mol": 0.58}
{"conformer": "4", "shape": "C2-C3-C4-C5 -56°; C3-C4-C5-C6 -58°; C4-C5-C6-C7 -177°; C5-C6-C7-C8 -118°; C4-C5-N9-O10 -101°", "energy_above_the_lowest_kcal_per_mol": 0.81}
{"conformer": "5", "shape": "C2-C3-C4-C5 -56°; C3-C4-C5-C6 -61°; C4-C5-C6-C7 178°; C5-C6-C7-C8 117°; C4-C5-N9-O10 -111°", "energy_above_the_lowest_kcal_per_mol": 0.85}

### C#CCC[C@H](Cc1ccccc1)N=O

{"conformer": "1", "shape": "C2-C3-C4-C5 64°; C3-C4-C5-C6 -177°; C4-C5-C6-C7 64°; C5-C6-C7-C8 -105°; C4-C5-N13-O14 -141°", "energy_above_the_lowest_kcal_per_mol": 0.00}
{"conformer": "2", "shape": "C2-C3-C4-C5 -56°; C3-C4-C5-C6 -61°; C4-C5-C6-C7 -51°; C5-C6-C7-C8 -69°; C4-C5-N13-O14 -4°", "energy_above_the_lowest_kcal_per_mol": 0.24}
{"conformer": "3", "shape": "C2-C3-C4-C5 180°; C3-C4-C5-C6 -176°; C4-C5-C6-C7 66°; C5-C6-C7-C8 -103°; C4-C5-N13-O14 -127°", "energy_above_the_lowest_kcal_per_mol": 0.29}
{"conformer": "4", "shape": "C2-C3-C4-C5 64°; C3-C4-C5-C6 -175°; C4-C5-C6-C7 176°; C5-C6-C7-C8 96°; C4-C5-N13-O14 -121°", "energy_above_the_lowest_kcal_per_mol": 0.34}
{"conformer": "5", "shape": "C2-C3-C4-C5 61°; C3-C4-C5-C6 -163°; C4-C5-C6-C7 -52°; C5-C6-C7-C8 98°; C4-C5-N13-O14 3°", "energy_above_the_lowest_kcal_per_mol": 0.35}